**Geometry and vibrations of CC#C[C@](O)(C#N)CCC, C8H11NO, computed (gas phase, Å, at the energy minimum)**

Vibrational wavenumbers, cm⁻¹: 12, 59, 75, 83, 105, 166, 207, 209, 251, 284, 296, 330, 362, 403, 461, 504, 538, 643, 681, 754, 854, 920, 943, 1040, 1056, 1058, 1067, 1083, 1131, 1161, 1224, 1294, 1317, 1344, 1374, 1408, 1420, 1421, 1489, 1490, 1491, 1504, 1510, 1519, 2285, 2319, 3038, 3041, 3054, 3054, 3078, 3107, 3117, 3123, 3130, 3132, 3821
Zero-point energy: 4.701 eV
Entropy at 298.15 K (vibrations below 60 cm^-1 counted as 60): 459.2 J/(mol K)
Rotational constants (GHz): 1.330, 0.914, 0.705

21
CC#C[C@](O)(C#N)CCC
C 1.0947 -2.1174 2.7691
C 0.3512 -1.6162 1.6188
C -0.2612 -1.1987 0.6680
C -1.0321 -0.6948 -0.4769
O -2.4209 -0.9211 -0.3075
C -0.5674 -1.3884 -1.7084
N -0.2216 -1.9162 -2.6773
C -0.8672 0.8171 -0.6510
C 0.5623 1.2624 -0.9114
C 0.6538 2.7741 -1.0615
H 1.4793 -3.1155 2.5712
H 1.9349 -1.4633 2.9932
H 0.4529 -2.1626 3.6464
H -2.5476 -1.8403 -0.0575
H -1.2527 1.2702 0.2631
H -1.5211 1.1141 -1.4723
H 0.9370 0.7795 -1.8159
H 1.1984 0.9306 -0.0891
H 0.0412 3.1209 -1.8935
H 0.3071 3.2782 -0.1593
H 1.6791 3.0876 -1.2483